Distorted molecules, calculated positions (Å), relaxed positions (Å), forces (eV/Å, ±0.009) and work on the way back, half of force times distance (eV). Atoms in the order of the SMILES, hydrogens last

## C#C/C=C\C=C\CC

atom	x (Å)	y (Å)	z (Å)	x0 (Å)	y0 (Å)	z0 (Å)	Fx (eV/Å)	Fy (eV/Å)	Fz (eV/Å)	work (eV)
C1	1.059	3.234	1.405	0.995	3.223	1.407	-0.292	-1.135	0.156	0.016
C2	0.722	2.144	1.823	0.644	2.196	1.937	0.030	1.645	0.503	0.070
C3	0.226	1.056	2.554	0.234	0.997	2.586	0.247	-1.719	0.914	0.066
C4	-0.078	-0.096	1.908	-0.108	-0.129	1.928	-0.837	-0.641	2.037	0.044
C5	-0.105	-0.282	0.530	-0.106	-0.275	0.488	-0.121	0.186	-3.233	0.069
C6	-0.480	-1.429	-0.100	-0.451	-1.420	-0.121	1.037	1.279	-1.433	0.036
C7	-0.411	-1.689	-1.634	-0.475	-1.655	-1.599	-4.582	3.680	1.565	0.237
C8	-0.073	-0.453	-2.459	-0.071	-0.461	-2.449	1.302	0.282	-1.277	-0.006
H9	1.306	4.130	0.935	1.305	4.125	0.939	0.303	0.708	-0.353	-0.003
H10	0.220	1.012	3.676	0.202	1.016	3.667	0.044	0.560	-1.296	0.007
H11	-0.422	-0.975	2.463	-0.406	-0.991	2.513	0.212	0.424	0.239	0.004
H12	0.138	0.605	-0.086	0.189	0.590	-0.092	0.058	-0.651	0.319	0.005
H13	-0.776	-2.247	0.487	-0.741	-2.263	0.500	-0.332	-1.090	0.749	0.008
H14	-1.476	-1.974	-1.951	-1.482	-1.981	-1.878	1.362	-0.014	0.465	0.013
H15	0.193	-2.463	-1.816	0.175	-2.505	-1.823	2.370	-2.971	-0.761	0.044
H16	-0.153	-0.701	-3.605	-0.116	-0.713	-3.506	0.347	0.576	2.211	0.112
H17	-0.722	0.414	-2.246	-0.733	0.387	-2.276	0.028	-0.594	-0.110	0.010
H18	0.976	-0.090	-2.191	0.946	-0.142	-2.222	-1.176	-0.527	-0.696	0.042

Sum of the work: 0.773 eV. Energy above the relaxed shape: 0.768 eV

## COc1ccc(NC(=S)NCF)cc1

atom	x (Å)	y (Å)	z (Å)	x0 (Å)	y0 (Å)	z0 (Å)	Fx (eV/Å)	Fy (eV/Å)	Fz (eV/Å)	work (eV)
C1	3.748	1.378	-1.513	3.768	1.321	-1.584	-0.739	-12.639	-4.107	0.499
O2	3.500	0.186	-0.805	3.522	0.277	-0.659	-1.306	0.761	2.661	0.215
C3	2.417	0.305	0.013	2.287	0.224	-0.105	-3.037	-0.092	-1.462	0.287
C4	2.114	-0.780	0.903	2.076	-0.816	0.804	2.232	5.427	-3.740	0.045
C5	0.973	-0.818	1.508	0.845	-0.966	1.414	-5.577	-6.081	4.784	0.582
C6	-0.142	-0.085	1.254	-0.190	-0.069	1.144	-1.465	2.914	-3.568	0.255
N7	-1.487	-0.395	1.780	-1.448	-0.218	1.788	6.155	3.068	7.266	0.421
C8	-2.668	-0.523	1.322	-2.619	-0.570	1.200	-1.198	-2.185	-6.012	0.389
S9	-4.088	-0.701	2.115	-4.017	-0.686	2.090	0.013	0.341	-0.146	0.005
N10	-2.418	-0.830	-0.144	-2.527	-0.843	-0.133	-8.302	-1.847	0.661	0.468
C11	-3.567	-1.187	-1.111	-3.651	-1.043	-0.966	-1.397	7.361	8.838	1.229
F12	-4.039	0.310	-1.590	-4.076	0.156	-1.525	0.771	-3.258	0.299	0.246
C13	0.068	0.991	0.259	0.027	0.974	0.252	-2.256	0.946	0.732	0.036
C14	1.309	1.244	-0.346	1.258	1.120	-0.385	0.896	-0.282	-0.118	-0.003
H15	3.702	2.190	-1.210	3.662	2.299	-1.111	-0.886	12.767	6.395	1.030
H16	4.613	1.093	-1.840	4.793	1.189	-1.916	5.956	-0.261	-1.687	0.588
H17	3.275	1.318	-2.405	3.097	1.255	-2.441	-2.561	0.075	-2.673	0.274
H18	2.861	-1.401	1.051	2.888	-1.499	1.006	3.204	-3.166	0.817	0.180
H19	0.689	-1.917	2.159	0.673	-1.780	2.104	1.078	3.426	-1.600	0.270
H20	-1.423	-0.061	2.854	-1.513	-0.108	2.786	-0.829	-1.374	-3.090	0.175
H21	-1.597	-0.745	-0.580	-1.638	-0.692	-0.579	3.860	0.679	-1.280	-0.062
H22	-3.338	-1.688	-1.916	-3.380	-1.695	-1.792	1.321	-2.431	-4.051	-0.270
H23	-4.471	-1.456	-0.410	-4.467	-1.445	-0.374	1.810	0.162	-1.836	-0.029
H24	-0.842	1.720	-0.044	-0.768	1.681	0.058	2.122	-1.978	0.813	0.159
H25	1.363	2.126	-1.156	1.400	1.936	-1.075	0.133	-2.335	2.104	0.309

Sum of the work: 7.296 eV. Energy above the relaxed shape: 7.341 eV

## C#CCCC(=C=O)Cc1ccccc1

atom	x (Å)	y (Å)	z (Å)	x0 (Å)	y0 (Å)	z0 (Å)	Fx (eV/Å)	Fy (eV/Å)	Fz (eV/Å)	work (eV)
C1	2.142	2.425	1.324	2.203	2.420	1.262	0.537	-2.785	-2.104	0.089
C2	2.167	1.365	0.640	2.140	1.372	0.670	-1.042	4.004	2.293	0.062
C3	1.949	0.076	-0.031	2.041	0.072	0.012	1.925	0.705	2.004	0.130
C4	1.816	-1.030	1.043	1.691	-1.043	1.013	-5.946	1.008	-1.983	0.395
C5	0.255	-0.846	1.853	0.364	-0.865	1.707	1.618	-6.804	-13.314	1.125
C6	0.327	-0.312	2.874	0.310	-0.283	2.885	-1.039	10.058	19.579	0.262
O7	0.189	0.290	4.060	0.251	0.214	3.938	1.297	-3.706	-7.308	0.627
C8	-1.050	-1.275	1.157	-0.925	-1.302	1.047	3.431	-3.281	-2.384	0.390
C9	-1.162	-0.557	-0.194	-1.210	-0.562	-0.239	-2.673	-1.852	-0.708	0.085
C10	-1.211	-1.350	-1.333	-1.250	-1.235	-1.456	-1.728	11.319	-1.440	0.773
C11	-1.475	-0.628	-2.615	-1.473	-0.544	-2.645	1.001	0.301	1.660	-0.011
C12	-1.520	0.742	-2.608	-1.658	0.832	-2.623	-2.414	3.601	-0.889	0.335
C13	-1.623	1.550	-1.369	-1.625	1.513	-1.409	0.442	-0.981	-4.867	0.115
C14	-1.615	0.804	-0.308	-1.400	0.820	-0.227	3.343	-0.815	7.736	0.666
H15	2.327	3.387	1.806	2.264	3.349	1.772	-0.244	-0.939	-0.367	0.032
H16	2.954	-0.121	-0.404	2.993	-0.165	-0.465	-0.164	-0.289	-0.972	0.033
H17	1.179	0.115	-0.798	1.288	0.123	-0.774	0.128	-0.218	0.152	0.008
H18	2.533	-1.078	1.771	2.492	-1.108	1.751	1.845	-0.080	1.452	-0.051
H19	1.664	-1.882	0.406	1.671	-1.996	0.480	0.184	-1.120	0.543	0.085
H20	-1.845	-1.234	1.822	-1.756	-1.162	1.740	-1.586	0.602	0.979	-0.089
H21	-0.959	-2.552	0.885	-0.869	-2.373	0.835	-0.133	3.661	0.791	0.302
H22	-1.077	-2.235	-1.521	-1.103	-2.308	-1.477	1.605	-9.567	-0.539	0.316
H23	-1.488	-1.099	-3.592	-1.498	-1.081	-3.583	-0.086	-0.427	0.330	-0.002
H24	-1.866	1.415	-3.524	-1.827	1.372	-3.545	1.310	-1.976	1.409	0.053
H25	-1.610	2.623	-1.392	-1.766	2.585	-1.385	-0.348	0.101	0.020	0.025
H26	-1.380	1.295	0.751	-1.346	1.357	0.712	-1.265	-0.518	-2.075	0.003

Sum of the work: 5.758 eV. Energy above the relaxed shape: 6.031 eV